Relaxed molecules, calculated positions (pm). Atoms in no particular order

atom,x (pm),y (pm),z (pm)
H1,-192.1,-89.4,-61.2
Br2,16.5,-305.8,148.3
C3,48.6,126.1,-154.7
C4,-21.0,-37.1,56.9
H5,-165.4,-140.5,178.1
F6,82.2,205.6,-257.5
C7,-58.2,-125.7,170.6
C8,-67.7,51.7,-163.4
C9,131.3,121.7,-44.0
H10,220.9,181.9,-41.6
H11,-18.7,-90.5,265.3
C12,95.6,39.3,61.9
C13,-101.8,-30.0,-56.3
H14,-129.3,58.4,-251.7
H15,159.2,34.1,149.3

SMILES: Fc1ccc(CBr)cc1

---

atom,x (pm),y (pm),z (pm)
C1,6.8,42.0,14.4
C2,272.0,-175.7,-10.7
C3,285.1,-52.8,75.4
H4,318.7,-169.9,-108.3
H5,221.5,-64.2,163.2
C6,-231.1,-20.1,13.2
O7,144.4,-240.8,-11.7
H8,-339.5,332.7,-99.1
H9,-440.9,-68.9,7.5
H10,102.6,210.5,-73.2
O11,343.6,141.4,-47.5
C12,-365.7,7.1,-7.5
Cl13,-570.1,169.9,-74.8
C14,-308.0,234.1,-68.1
C15,-403.0,134.4,-48.3
C16,255.3,-307.8,49.5
C17,252.9,74.4,-1.2
C18,113.2,115.8,-21.9
H19,-200.8,-119.3,44.0
H20,-101.0,283.5,-62.2
H21,249.6,-315.5,157.3
H22,23.3,-54.7,60.2
H23,290.1,-395.7,-3.1
C24,-133.4,77.6,-7.2
H25,388.7,-43.2,107.6
C26,-174.1,205.3,-47.5

SMILES: O=C(/C=C/c1ccc(Cl)cc1)C[C@H]1CO1

---

atom,x (pm),y (pm),z (pm)
C1,-45.2,-139.1,-33.1
H2,23.4,8.8,-168.0
H3,257.0,268.6,297.9
C4,168.7,142.1,-3.8
C5,81.4,151.4,259.2
O6,-132.5,-183.5,37.4
C7,243.1,210.6,91.6
H8,47.0,154.4,361.7
C9,49.9,78.2,31.0
H10,-191.5,18.8,-302.8
C11,7.0,83.0,163.8
H12,-263.3,-98.9,-192.3
C13,-246.4,7.5,-209.2
H14,141.6,-395.5,-83.8
O15,55.5,-213.2,-81.5
H16,-155.2,176.2,-110.4
C17,54.3,-349.9,-38.6
H18,-36.6,-399.1,-72.1
H19,335.0,259.9,63.0
H20,203.1,137.9,-106.4
C21,-169.6,69.5,-93.3
H22,-226.4,58.8,-0.9
H23,-84.1,32.2,192.3
H24,-343.6,54.9,-221.4
C25,-31.9,6.1,-74.0
C26,199.4,215.5,223.4
H27,59.8,-355.1,69.8

SMILES: CC[C@H](C(=O)OC)c1ccccc1

---

atom,x (pm),y (pm),z (pm)
O1,-76.5,9.8,-328.5
C2,-41.2,6.5,21.9
H3,152.1,85.5,34.9
H4,-184.6,-137.2,-372.0
O5,181.6,162.6,297.9
C6,117.6,-49.7,205.2
H7,-163.7,145.7,-84.6
C8,167.7,43.8,312.4
C9,-80.2,77.9,-103.8
H10,34.5,-107.5,246.6
H11,193.0,-4.4,408.4
C12,78.2,19.9,79.1
H13,-116.2,-58.3,65.8
C14,-129.0,-18.7,-208.1
O15,-127.4,-80.6,-428.0
H16,2.1,136.7,-143.6
H17,198.0,-121.9,187.3
O18,-206.0,-110.0,-191.2

SMILES: O=CC/C=C/CC(=O)OO